Computed enthalpies of isomers (gas phase, 298.15 K)

C7H13NO2S (±0.2 kcal/mol)

| isomer | ΔH relative to the lowest isomer listed (kcal/mol) |
| --- | --- |
| NC(=O)[C@@H]1CCC[C@@H](CO)S1 | 0.0 |
| NC(=O)[C@@H]1CCC[C@H](CO)S1 | 1.5 |

C5H9NO (±0.17 kcal/mol)

| isomer | ΔH relative to the lowest isomer listed (kcal/mol) |
| --- | --- |
| CC(=O)[C@@H]1C[C@H]1N | 0.0 |
| CC(=O)[C@@H]1C[C@@H]1N | 0.5 |

C10H14N4OS (±0.3 kcal/mol)

| isomer | ΔH relative to the lowest isomer listed (kcal/mol) |
| --- | --- |
| O=C(Nc1nncs1)N[C@@H]1CCC[C@@H]2C[C@@H]21 | 0.0 |
| O=C(Nc1nncs1)N[C@@H]1CCC[C@H]2C[C@H]21 | 1.7 |
| O=C(Nc1nncs1)N[C@@H]1CCC[C@@H]2C[C@H]21 | 29.1 |

C16H20N6O (±1 kcal/mol)

| isomer | ΔH relative to the lowest isomer listed (kcal/mol) |
| --- | --- |
| O=C(Nc1cc2cccnc2nn1)[C@@H]1CC[C@H]2CNCN[C@H]2C1 | 0.0 |
| CC(C)(CCN)c1ccc2cc(OCn3ncnn3)cnc2c1 | 25.7 |
| c1cc(/N=N/[C@@H]2CC[C@H]3CCC[C@]32CCc2ncon2)ncn1 | 42.2 |
| CCOCc1c([C@@H](CC#N)c2ccncc2)nnnc1N(C)C | 54.6 |
| CC(C)NC[C@@H](C)c1nc(C#Cc2ccn[nH]2)cc(/C=N/O)n1 | 73.6 |

C17H29NOS3Si (±0.3 kcal/mol)

| isomer | ΔH relative to the lowest isomer listed (kcal/mol) |
| --- | --- |
| C[Si](C)(C)[C@@H]1N[C@@H]1/C=C\[C@@]12CCSCS[C@]13CCO[C@@H]3CCS2 | 0.0 |
| C[Si](C)(C)[C@@H]1N[C@@H]1/C=C/[C@]12CCSCS[C@]13CCO[C@H]3CCS2 | 0.6 |
| C[Si](C)(C)[C@@H]1N[C@@H]1/C=C\[C@]12CCSCS[C@@]13CCO[C@H]3CCS2 | 1.3 |
| C[Si](C)(C)[C@@H]1N[C@@H]1/C=C\[C@]12CCSCS[C@@]13CCO[C@@H]3CCS2 | 13.2 |

C9H12O (±0.2 kcal/mol)

| isomer | ΔH relative to the lowest isomer listed (kcal/mol) |
| --- | --- |
| C=C/C(=C\C(C)=O)C1CC1 | 0.0 |
| C=C/C(=C/C(C)=O)C1CC1 | 1.2 |